**Bonds broken and formed (computed, gas phase, 298.15 K, bond dissociation enthalpies in kJ/mol, ±3 kJ/mol)**

CCc1ccc2cccc(C(=O)O)c2c1 + chlorine, ClCl → CC(Cl)c1ccc2cccc(C(=O)O)c2c1 + hydrogen chloride, Cl: ΔH -127 kJ/mol
  broken: C-H in CCc1ccc2cccc(C(=O)O)c2c1 367, Cl-Cl in chlorine, ClCl 242
  formed: C-Cl in CC(Cl)c1ccc2cccc(C(=O)O)c2c1 305, H-Cl in hydrogen chloride, Cl 431

CCc1ccc2cccc(C(C)=O)c2c1 + chloromethane, CCl → ethane, CC + CC(=O)c1cccc2ccc(CCl)cc12: ΔH -3 kJ/mol
  broken: C-C in CCc1ccc2cccc(C(C)=O)c2c1 320, C-Cl in chloromethane, CCl 350
  formed: C-C in ethane, CC 377, C-Cl in CC(=O)c1cccc2ccc(CCl)cc12 296